# Cactus cut from gold, Au28, calculated

Root-mean-square spreads of the atoms along three axes (Å): as cut 4.2 × 2.9 × 1.0, relaxed 2.6 × 2.5 × 1.5

Energy released: 16.3 eV, error not measured

# Rocket cut from silver, Ag48

Root-mean-square spreads of the atoms along three axes (Å): as cut 5.9 × 2.6 × 2.2, relaxed 4.4 × 2.1 × 1.8

Energy released: 14.4 eV, error not measured